Calculated reaction enthalpies from bond strengths (isolated molecules, 298.15 K, bond dissociation enthalpies in kJ/mol, machine-learned potential, ±2 kJ/mol)

2-cyanofuran, N#Cc1ccco1 + bromine, BrBr -> N#Cc1ccc(Br)o1 + hydrogen bromide, Br
Broken: C-H in 2-cyanofuran, N#Cc1ccco1 504.3, Br-Br in bromine, BrBr 192.5
Formed: C-Br in N#Cc1ccc(Br)o1 358.5, H-Br in hydrogen bromide, Br 364.7
ΔH = 696.8 - 723.2 = -26.4 kJ/mol

COC(=O)C(O)C(=O)OCSC + hydrogen sulfide, S -> methanethiol, CS + CSCOC(=O)C(O)C(=O)O
Broken: C-O in COC(=O)C(O)C(=O)OCSC 375.7, S-H in hydrogen sulfide, S 380.5
Formed: C-S in methanethiol, CS 311.1, O-H in CSCOC(=O)C(O)C(=O)O 468.1
ΔH = 756.2 - 779.2 = -23.0 kJ/mol

Clc1ccc(C(Cl)Cl)cc1 + ammonia, N -> Nc1ccc(C(Cl)Cl)cc1 + hydrogen chloride, Cl
Broken: C-Cl in Clc1ccc(C(Cl)Cl)cc1 405.4, N-H in ammonia, N 448.6
Formed: C-N in Nc1ccc(C(Cl)Cl)cc1 440.1, Cl-H in hydrogen chloride, Cl 431.1
ΔH = 854.0 - 871.2 = -17.2 kJ/mol

C=CC(CC(C=C)C1CC1)c1ccccc1 + chloromethane, CCl -> methane, C + C=CC(CC(Cl)(C=C)c1ccccc1)C1CC1
Broken: H-C in C=CC(CC(C=C)C1CC1)c1ccccc1 339.4, C-Cl in chloromethane, CCl 349.7
Formed: H-C in methane, C 438.0, C-Cl in C=CC(CC(Cl)(C=C)c1ccccc1)C1CC1 260.9
ΔH = 689.1 - 698.9 = -9.8 kJ/mol